Bond strengths, computed (gas phase, 298.15 K, some bonds left out, ±0.6 kcal/mol):

Nc1ccc(C(=O)CC(=O)OC(F)(F)F)cc1

bond	radicals formed	bond dissociation enthalpy (kcal/mol)
C-C	Nc1ccc([C]=O)cc1 + [CH2]C(=O)OC(F)(F)F	77.7
C-C	[CH2]C(=O)c1ccc(N)cc1 + O=[C]OC(F)(F)F	86.7
N-H	[NH]c1ccc(C(=O)CC(=O)OC(F)(F)F)cc1 + hydrogen atom ([H])	93.2
C-H	Nc1ccc(C(=O)[CH]C(=O)OC(F)(F)F)cc1 + hydrogen atom ([H])	95.5
C-O	Nc1ccc(C(=O)CC([O])=O)cc1 + F[C](F)F	99.0
C-C	Nc1cc[c]cc1 + O=[C]CC(=O)OC(F)(F)F	102.9
C-O	Nc1ccc(C(=O)C[C]=O)cc1 + [O]C(F)(F)F	103.1
C-N	amino radical ([NH2]) + O=C(CC(=O)c1cc[c]cc1)OC(F)(F)F	106.7
C-H	Nc1c[c]c(C(=O)CC(=O)OC(F)(F)F)cc1 + hydrogen atom ([H])	111.6
C-H	Nc1[c]cc(C(=O)CC(=O)OC(F)(F)F)cc1 + hydrogen atom ([H])	113.5
C-F	Nc1ccc(C(=O)CC(=O)O[C](F)F)cc1 + fluorine atom ([F])	127.0

O=C(CC(=O)C(F)F)c1ccc(C(F)(F)F)cc1

bond	radicals formed	bond dissociation enthalpy (kcal/mol)
C-C	O=[C]c1ccc(C(F)(F)F)cc1 + [CH2]C(=O)C(F)F	76.1
C-C	[CH2]C(=O)c1ccc(C(F)(F)F)cc1 + O=[C]C(F)F	79.6
C-C	O=[C]CC(=O)c1ccc(C(F)(F)F)cc1 + F[CH]F	82.5
C-H	O=C([CH]C(=O)C(F)F)c1ccc(C(F)(F)F)cc1 + hydrogen atom ([H])	93.2
C-H	O=C(CC(=O)c1ccc(C(F)(F)F)cc1)[C](F)F + hydrogen atom ([H])	93.9
C-C	O=[C]CC(=O)C(F)F + FC(F)(F)c1cc[c]cc1	98.9
C-F	O=C([CH]F)CC(=O)c1ccc(C(F)(F)F)cc1 + fluorine atom ([F])	107.5
C-C	O=C(CC(=O)C(F)F)c1cc[c]cc1 + F[C](F)F	109.3
C-H	O=C(CC(=O)C(F)F)c1[c]cc(C(F)(F)F)cc1 + hydrogen atom ([H])	112.6
C-H	O=C(CC(=O)C(F)F)c1c[c]c(C(F)(F)F)cc1 + hydrogen atom ([H])	114.7
C-F	O=C(CC(=O)C(F)F)c1ccc([C](F)F)cc1 + fluorine atom ([F])	116.4

O=C(CC(=O)C1CCC1)B(O)O

bond	radicals formed	bond dissociation enthalpy (kcal/mol)
C-C	O=[C]B(O)O + [CH2]C(=O)C1CCC1	74.6
C-C	[CH2]C(=O)B(O)O + O=[C]C1CCC1	76.1
C-C	O=[C]CC(=O)B(O)O + [CH]1CCC1	86.7
C-H	O=C(CC(=O)[C]1CCC1)B(O)O + hydrogen atom ([H])	89.2
C-H	O=C([CH]C(=O)C1CCC1)B(O)O + hydrogen atom ([H])	90.3
C-B	O=[C]CC(=O)C1CCC1 + O[B]O	94.0
C-H	O=C(CC(=O)C1C[CH]C1)B(O)O + hydrogen atom ([H])	100.2
C-H	O=C(CC(=O)C1[CH]CC1)B(O)O + hydrogen atom ([H])	100.4
O-H	[O]B(O)C(=O)CC(=O)C1CCC1 + hydrogen atom ([H])	111.5
B-O	O=C([B]O)CC(=O)C1CCC1 + hydroxyl radical ([OH])	149.4

O=C(CC(=O)[N+](=O)[O-])[N+](=O)[O-]

bond	radicals formed	bond dissociation enthalpy (kcal/mol)
C-N	O=[C]CC(=O)[N+](=O)[O-] + O=[N+][O-]	50.8
C-H	O=C([CH]C(=O)[N+](=O)[O-])[N+](=O)[O-] + hydrogen atom ([H])	96.3